**Computed proton affinities (gas phase, 298.15 K, ±0.5 kcal/mol)**

CC(C#N)CCS(C)(=O)=O

ion formed,atom,proton affinity (kcal/mol)
CC(C#N)CCS(C)(=O)=[OH+],O,200.2
CC(C#[NH+])CCS(C)(=O)=O,N,198.5

CC(C)C(C)CCC#N

ion formed,atom,proton affinity (kcal/mol)
CC(C)C(C)CCC#[NH+],N,192.9